Enthalpies of homolysis, calculated (gas phase, 298.15 K, machine-learned potential, ±2 kJ/mol):

**CC#CCSSCCc1ccccc1**

| bond | radicals formed | enthalpy of homolysis (kJ/mol) |
| --- | --- | --- |
| C-C | methyl radical ([CH3]) + [C]#CCSSCCc1ccccc1 | 530 |
| C-C | [C]#CC + [CH2]SSCCc1ccccc1 | 497 |
| C-H | CC#CCSSCCc1cc[c]cc1 + hydrogen atom ([H]) | 472 |
| C-H | CC#CCSSCCc1[c]cccc1 + hydrogen atom ([H]) | 471 |
| C-H | CC#CCSSCCc1c[c]ccc1 + hydrogen atom ([H]) | 470 |
| C-C | [CH2]CSSCC#CC + phenyl radical ([c]1ccccc1) | 432 |
| C-H | CC#CCSS[CH]Cc1ccccc1 + hydrogen atom ([H]) | 394 |
| C-H | [CH2]C#CCSSCCc1ccccc1 + hydrogen atom ([H]) | 380 |
| C-H | CC#CCSSC[CH]c1ccccc1 + hydrogen atom ([H]) | 365 |
| C-H | CC#C[CH]SSCCc1ccccc1 + hydrogen atom ([H]) | 358 |
| C-C | [CH2]SSCC#CC + benzyl radical ([CH2]c1ccccc1) | 311 |
| S-S | CC#CC[S] + [S]CCc1ccccc1 | 287 |
| C-S | CC#CCS[S] + [CH2]Cc1ccccc1 | 258 |
| C-S | [CH2]C#CC + [S]SCCc1ccccc1 | 200 |

**CC#CCSSCS(C)(=O)=O**

| bond | radicals formed | enthalpy of homolysis (kJ/mol) |
| --- | --- | --- |
| C-C | methyl radical ([CH3]) + [C]#CCSSCS(C)(=O)=O | 527 |
| C-C | [C]#CC + [CH2]SSCS(C)(=O)=O | 499 |
| C-H | [CH2]S(=O)(=O)CSSCC#CC + hydrogen atom ([H]) | 439 |
| C-H | CC#CCSS[CH]S(C)(=O)=O + hydrogen atom ([H]) | 395 |
| C-H | [CH2]C#CCSSCS(C)(=O)=O + hydrogen atom ([H]) | 379 |
| C-H | CC#C[CH]SSCS(C)(=O)=O + hydrogen atom ([H]) | 361 |
| C-S | CC#CCSSC[S](=O)=O + methyl radical ([CH3]) | 304 |
| S-S | CC#CC[S] + CS(=O)(=O)C[S] | 288 |
| C-S | [CH2]SSCC#CC + C[S](=O)=O | 278 |
| C-S | CC#CCS[S] + [CH2]S(C)(=O)=O | 259 |
| C-S | [CH2]C#CC + CS(=O)(=O)CS[S] | 209 |

**CC#CCSSC[N+](=O)[O-]**

| bond | radicals formed | enthalpy of homolysis (kJ/mol) |
| --- | --- | --- |
| C-C | methyl radical ([CH3]) + [C]#CCSSC[N+](=O)[O-] | 534 |
| C-C | [C]#CC + [CH2]SSC[N+](=O)[O-] | 501 |
| C-H | [CH2]C#CCSSC[N+](=O)[O-] + hydrogen atom ([H]) | 382 |
| C-H | CC#CCSS[CH][N+](=O)[O-] + hydrogen atom ([H]) | 377 |
| C-H | CC#C[CH]SSC[N+](=O)[O-] + hydrogen atom ([H]) | 355 |
| S-S | CC#CC[S] + O=[N+]([O-])C[S] | 288 |
| C-S | CC#CCS[S] + [CH2][N+](=O)[O-] | 241 |
| C-N | [CH2]SSCC#CC + O=[N+][O-] | 226 |
| C-S | [CH2]C#CC + O=[N+]([O-])CS[S] | 216 |

**CC#CCSSCc1ccc(Cl)cc1**

| bond | radicals formed | enthalpy of homolysis (kJ/mol) |
| --- | --- | --- |
| C-C | methyl radical ([CH3]) + [C]#CCSSCc1ccc(Cl)cc1 | 529 |
| C-C | [C]#CC + [CH2]SSCc1ccc(Cl)cc1 | 496 |
| C-H | CC#CCSSCc1c[c]c(Cl)cc1 + hydrogen atom ([H]) | 479 |
| C-H | CC#CCSSCc1[c]cc(Cl)cc1 + hydrogen atom ([H]) | 474 |
| C-C | [CH2]SSCC#CC + Clc1cc[c]cc1 | 419 |
| C-Cl | CC#CCSSCc1cc[c]cc1 + chlorine atom ([Cl]) | 406 |
| C-H | [CH2]C#CCSSCc1ccc(Cl)cc1 + hydrogen atom ([H]) | 380 |
| C-H | CC#CCSS[CH]c1ccc(Cl)cc1 + hydrogen atom ([H]) | 361 |
| C-H | CC#C[CH]SSCc1ccc(Cl)cc1 + hydrogen atom ([H]) | 353 |
| S-S | CC#CC[S] + [S]Cc1ccc(Cl)cc1 | 291 |
| C-S | CC#CCS[S] + [CH2]c1ccc(Cl)cc1 | 204 |
| C-S | [CH2]C#CC + [S]SCc1ccc(Cl)cc1 | 202 |